Calculated acidities of N#Cc1cccnc1N (isolated molecules, 298.15 K, machine-learned potential, ±0.5 kcal/mol)

ion formed        atom  deprotonation enthalpy (kcal/mol)
N#Cc1cccnc1[NH-]  N     349.4